Conformers of C#Cc1cc(OC)on1, computed (gas phase, atoms numbered as in the SMILES, hydrogens last, ±0.004 eV):

conformer: shape, ΔE (eV)
1: C4-C5-O6-C7 0°, 0.000
2: C4-C5-O6-C7 -180°, 0.013